**Calculated effects of one substituent (isolated molecules, 298.15 K, ±0.6 kcal/mol)**

Bond dissociation enthalpy

substituent	molecule	product	bond dissociation enthalpy (kcal/mol)
amino	(4-aminophenyl)cyclobutane, Nc1ccc(C2CCC2)cc1	Nc1[c]cc(C2CCC2)cc1 + [H]	112.7
difluoromethyl	FC(F)c1ccc(C2CCC2)cc1	FC(F)c1[c]cc(C2CCC2)cc1 + [H]	112.8
propynyl	CC#Cc1ccc(C2CCC2)cc1	CC#Cc1[c]cc(C2CCC2)cc1 + [H]	113.5
trifluoromethyl	(4-(trifluoromethyl)phenyl)cyclobutane, FC(F)(F)c1ccc(C2CCC2)cc1	FC(F)(F)c1[c]cc(C2CCC2)cc1 + [H]	113.9
carbamoyl	NC(=O)c1ccc(C2CCC2)cc1	NC(=O)c1[c]cc(C2CCC2)cc1 + [H]	110.6
fluoro	(4-fluorophenyl)cyclobutane, Fc1ccc(C2CCC2)cc1	Fc1[c]cc(C2CCC2)cc1 + [H]	114.9
trifluoromethoxy	FC(F)(F)Oc1ccc(C2CCC2)cc1	FC(F)(F)Oc1[c]cc(C2CCC2)cc1 + [H]	113.8
hydroxymethyl	OCc1ccc(C2CCC2)cc1	OCc1[c]cc(C2CCC2)cc1 + [H]	112.5
nitro	(4-nitrophenyl)cyclobutane, O=[N+]([O-])c1ccc(C2CCC2)cc1	O=[N+]([O-])c1[c]cc(C2CCC2)cc1 + [H]	115.2

substituent	molecule	product	bond dissociation enthalpy (kcal/mol)
2-thienyl	CC(=O)NCC(CO)c1cccs1	CC(=O)NC[C](CO)c1cccs1 + [H]	86.7
isopropyl	CC(=O)NCC(CO)C(C)C	CC(=O)NC[C](CO)C(C)C + [H]	98.6
difluoromethyl	CC(=O)NCC(CO)C(F)F	CC(=O)NC[C](CO)C(F)F + [H]	99.1
H	CC(=O)NCCCO	CC(=O)NC[CH]CO + [H]	97.6
methyl	CC(=O)NCC(C)CO	C[C](CO)CNC(C)=O + [H]	98.6
nitro	CC(=O)NCC(CO)[N+](=O)[O-]	CC(=O)NC[C](CO)[N+](=O)[O-] + [H]	95.5
amino	CC(=O)NCC(N)CO	CC(=O)NC[C](N)CO + [H]	92.6

Deprotonation enthalpy

substituent	molecule	product	deprotonation enthalpy (kcal/mol)
peroxycarboxy	O=C(OO)c1cccc(C[N+](=O)[O-])c1	O=C(OO)c1cccc([CH-][N+](=O)[O-])c1	332.6
nitrooxy	O=[N+]([O-])Cc1cccc(O[N+](=O)[O-])c1	O=[N+]([O-])[CH-]c1cccc(O[N+](=O)[O-])c1	332.9
4-chlorophenyl	O=[N+]([O-])Cc1cccc(-c2ccc(Cl)cc2)c1	O=[N+]([O-])[CH-]c1cccc(-c2ccc(Cl)cc2)c1	337.4
azido	[N-]=[N+]=Nc1cccc(C[N+](=O)[O-])c1	[N-]=[N+]=Nc1cccc([CH-][N+](=O)[O-])c1	336.5
propargyl	C#CCc1cccc(C[N+](=O)[O-])c1	C#CCc1cccc([CH-][N+](=O)[O-])c1	339.9
methylsulfonyloxy	CS(=O)(=O)Oc1cccc(C[N+](=O)[O-])c1	CS(=O)(=O)Oc1cccc([CH-][N+](=O)[O-])c1	331.4
nitro	O=[N+]([O-])Cc1cccc([N+](=O)[O-])c1	O=[N+]([O-])[CH-]c1cccc([N+](=O)[O-])c1	330.5
dimethoxyphosphoryloxy	COP(=O)(OC)Oc1cccc(C[N+](=O)[O-])c1	COP(=O)(OC)Oc1cccc([CH-][N+](=O)[O-])c1	335.9
amino	Nc1cccc(C[N+](=O)[O-])c1	Nc1cccc([CH-][N+](=O)[O-])c1	342.6
H	O=[N+]([O-])Cc1ccccc1	O=[N+]([O-])[CH-]c1ccccc1	341.9
carboxymethyl	O=C(O)Cc1cccc(C[N+](=O)[O-])c1	O=C(O)Cc1cccc([CH-][N+](=O)[O-])c1	335.2